Calculated electron affinities of radicals (gas phase, 298.15 K, ±1.7 kJ/mol)

radical	anion	electron affinity (kJ/mol)
[C]#CCCl	[C-]#CCCl	327
[C]#CCO	[C-]#CCO	312
C#CC[O]	C#CC[O-]	205
[C]#CCOC	[C-]#CCOC	301
[C]#CF	[C-]#CF	307
[C]#CN(C)C	[C-]#CN(C)C	185
[C]#CNC(C)=O	[C-]#CNC(C)=O	282
C#C[N]C(C)=O	C#C[N-]C(C)=O	275
C#CNC([CH2])=O	C#CNC([CH2-])=O	194